Enthalpies of isomers of C17H19N3O4 (calculated, gas phase, 298.15 K, machine-learned potential, ±0.3 kcal/mol):

| isomer | ΔH relative to the lowest isomer listed (kcal/mol) |
| --- | --- |
| CC(C)[C@H]1O[C@](O)(/C=N/O)[C@H]1C(=O)Nc1nccc2ccccc12 | 0.0 |
| CC(C)[C@H]1O[C@](O)(/C=N/O)[C@@H]1C(=O)Nc1nccc2ccccc12 | 1.0 |
| CC(C)[C@H]1O[C@](O)(/C=N\O)[C@@H]1C(=O)Nc1nccc2ccccc12 | 4.4 |
| CC(C)[C@H]1O[C@](O)(/C=N\O)[C@H]1C(=O)Nc1nccc2ccccc12 | 5.5 |